**Calculated conformers of C#C[C@@]12CC[C@@H](C(=O)OC)C[C@]13SCC[C@H]3[C@H](Cl)CN[C@H]2NN (gas phase, atoms numbered as in the SMILES, hydrogens last, ±0.004 eV)**

conformer  shape                                                                                                                                                                                                                 energy above the lowest (eV)
1          C5-C6-C7-O8 128°; C6-C7-O9-C10 -179°; N20-C21-N22-N23 53°; C21-N22-N23-H46 -85°; C2 on C3 axial; C21 on C3 equatorial; C7 on C6 equatorial; S13 on C12 axial; C16 on C12 equatorial                                   0.000
2          C5-C6-C7-O8 9°; C6-C7-O9-C10 -179°; N20-C21-N22-N23 53°; C21-N22-N23-H46 157°; C2 on C3 axial; C21 on C3 equatorial; C7 on C6 equatorial; S13 on C12 axial; C16 on C12 equatorial                                     0.003
3          C5-C6-C7-O8 123°; C6-C7-O9-C10 179°; N20-C21-N22-N23 -153°; C21-N22-N23-H46 86°; C2 on C3 axial; C21 on C3 equatorial; C7 on C6 equatorial; S13 on C12 axial; C16 on C12 equatorial                                   0.018
4          C5-C6-C7-O8 116°; C6-C7-O9-C10 179°; N20-C21-N22-N23 -66°; C21-N22-N23-H46 44°; C2 on C3 axial; C21 on C3 equatorial; C7 on C6 equatorial; S13 on C12 axial; C16 on C12 equatorial; hydrogen bond N23-H···N20 2.21 Å  0.039
5          C5-C6-C7-O8 17°; C6-C7-O9-C10 -178°; N20-C21-N22-N23 -67°; C21-N22-N23-H46 44°; C2 on C3 axial; C21 on C3 equatorial; C7 on C6 equatorial; S13 on C12 axial; C16 on C12 equatorial; hydrogen bond N23-H···N20 2.22 Å  0.041